**Effects of one substituent, calculated (gas phase, 298.15 K, ±0.03 eV)**

Bond dissociation enthalpy:

substituent,molecule,product,bond dissociation enthalpy (eV)
4-nitrophenyl,NCOC(=S)Cc1ccc([N+](=O)[O-])cc1,[CH2]N + [O]C(=S)Cc1ccc([N+](=O)[O-])cc1,2.827
methylsulfinyl,CS(=O)CC(=S)OCN,CS(=O)CC([O])=S + [CH2]N,2.730
methylthio,CSCC(=S)OCN,CSCC([O])=S + [CH2]N,2.586
H,CC(=S)OCN,CC([O])=S + [CH2]N,2.766
benzyl,NCOC(=S)CCc1ccccc1,[CH2]N + [O]C(=S)CCc1ccccc1,2.827
trimethylsilyl,C[Si](C)(C)CC(=S)OCN,C[Si](C)(C)CC([O])=S + [CH2]N,2.764
cyanomethyl,N#CCCC(=S)OCN,N#CCCC([O])=S + [CH2]N,2.768

Deprotonation enthalpy:

substituent,molecule,product,deprotonation enthalpy (eV)
methoxymethyl,COCC(N)CN(C)C,COCC([NH-])CN(C)C,17.012
carbamoyl,CN(C)CC(N)C(N)=O,CN(C)CC([NH-])C(N)=O,16.504
H,CN(C)CCN,CN(C)CC[NH-],17.200
fluoromethyl,CN(C)CC(N)CF,CN(C)CC([NH-])CF,16.849
cyano,CN(C)CC(N)C#N,CN(C)CC([NH-])C#N,16.354
cyanomethyl,CN(C)CC(N)CC#N,CN(C)CC([NH-])CC#N,16.501
ethyl,CCC(N)CN(C)C,CCC([NH-])CN(C)C,17.088

Imine formation with methylamine with CN:

substituent,molecule,product,reaction enthalpy (eV)
carboxymethyl,CC(C)CC(=O)CC(=O)O,CN=C(CC(=O)O)CC(C)C + O,-0.116
2-hydroxyethyl,CC(C)CC(=O)CCO,CN=C(CCO)CC(C)C + O,-0.024
H,CC(C)CC=O,CN=CCC(C)C + O,-0.201
fluoromethyl,CC(C)CC(=O)CF,CN=C(CF)CC(C)C + O,0.018
allyl,C=CCC(=O)CC(C)C,C=CCC(CC(C)C)=NC + O,0.001
hydroxymethyl,CC(C)CC(=O)CO,CN=C(CO)CC(C)C + O,-0.053
benzyl,CC(C)CC(=O)Cc1ccccc1,CN=C(Cc1ccccc1)CC(C)C + O,0.020
vinyl,C=CC(=O)CC(C)C,C=CC(CC(C)C)=NC + O,-0.039